Calculated reaction enthalpies from bond strengths (isolated molecules, 298.15 K, bond dissociation enthalpies in kJ/mol, machine-learned potential, ±2 kJ/mol)

COC(=O)NCC=O + water, O -> formic acid, O=CO + CNC(=O)OC; broken C-C in COC(=O)NCC=O 324.9, O-H in water, O 496.4; formed C-O in formic acid, O=CO 456.8, C-H in CNC(=O)OC 393.2; ΔH 821.3 - 850.0 = -28.7 kJ/mol

COC(=O)NCCN + chlorine, ClCl -> NCCNC(=O)OCCl + hydrogen chloride, Cl; broken C-H in COC(=O)NCCN 413.3, Cl-Cl in chlorine, ClCl 242.0; formed C-Cl in NCCNC(=O)OCCl 339.0, H-Cl in hydrogen chloride, Cl 431.1; ΔH 655.3 - 770.1 = -114.8 kJ/mol

COC(=O)NCF + hydrogen bromide, Br -> FCBr + COC(N)=O; broken C-N in COC(=O)NCF 426.8, Br-H in hydrogen bromide, Br 364.7; formed C-Br in FCBr 291.9, N-H in COC(N)=O 472.0; ΔH 791.5 - 763.9 = 27.6 kJ/mol

COC(=O)NCO + chloromethane, CCl -> CNC(=O)OC + OCCl; broken N-C in COC(=O)NCO 412.1, C-Cl in chloromethane, CCl 349.7; formed N-C in CNC(=O)OC 396.6, C-Cl in OCCl 348.1; ΔH 761.8 - 744.7 = 17.1 kJ/mol

COCNC(=O)OC + chlorine, ClCl -> COC(=O)NCl + COCCl; broken N-C in COCNC(=O)OC 405.4, Cl-Cl in chlorine, ClCl 242.0; formed N-Cl in COC(=O)NCl 262.7, C-Cl in COCCl 349.0; ΔH 647.4 - 611.7 = 35.7 kJ/mol